Calculated bond strengths (isolated molecules, 298.15 K, ±2 kJ/mol)

CP(C)NC(=S)NCO:

{"bond": "C-P", "radicals_formed": "[CH3] + C[P]NC(=S)NCO", "bond_dissociation_enthalpy_kj_per_mol": 303.1}
{"bond": "N-P", "radicals_formed": "C[P]C + [NH]C(=S)NCO", "bond_dissociation_enthalpy_kj_per_mol": 318.2}
{"bond": "C-N", "radicals_formed": "CP(C)[NH] + OCN[C]=S", "bond_dissociation_enthalpy_kj_per_mol": 352.5}
{"bond": "C-N", "radicals_formed": "CP(C)N[C]=S + [NH]CO", "bond_dissociation_enthalpy_kj_per_mol": 399.6}
{"bond": "C-N", "radicals_formed": "CP(C)NC([NH])=S + [CH2]O", "bond_dissociation_enthalpy_kj_per_mol": 332.2}
{"bond": "C-O", "radicals_formed": "[CH2]NC(=S)NP(C)C + [OH]", "bond_dissociation_enthalpy_kj_per_mol": 392.5}
{"bond": "C-H", "radicals_formed": "[CH2]P(C)NC(=S)NCO + [H]", "bond_dissociation_enthalpy_kj_per_mol": 411.9}
{"bond": "N-H", "radicals_formed": "CP(C)[N]C(=S)NCO + [H]", "bond_dissociation_enthalpy_kj_per_mol": 369.0}
{"bond": "N-H", "radicals_formed": "CP(C)NC(=S)[N]CO + [H]", "bond_dissociation_enthalpy_kj_per_mol": 402.8}
{"bond": "C-H", "radicals_formed": "CP(C)NC(=S)N[CH]O + [H]", "bond_dissociation_enthalpy_kj_per_mol": 393.3}
{"bond": "O-H", "radicals_formed": "CP(C)NC(=S)NC[O] + [H]", "bond_dissociation_enthalpy_kj_per_mol": 450.6}

CS(=O)(=O)NC(N)=S:

{"bond": "C-S", "radicals_formed": "[CH3] + NC(=S)N[S](=O)=O", "bond_dissociation_enthalpy_kj_per_mol": 320.8}
{"bond": "N-S", "radicals_formed": "C[S](=O)=O + [NH]C(N)=S", "bond_dissociation_enthalpy_kj_per_mol": 280.9}
{"bond": "C-N", "radicals_formed": "CS([NH])(=O)=O + N[C]=S", "bond_dissociation_enthalpy_kj_per_mol": 383.6}
{"bond": "C-N", "radicals_formed": "CS(=O)(=O)N[C]=S + [NH2]", "bond_dissociation_enthalpy_kj_per_mol": 407.8}
{"bond": "C-H", "radicals_formed": "[CH2]S(=O)(=O)NC(N)=S + [H]", "bond_dissociation_enthalpy_kj_per_mol": 436.0}
{"bond": "N-H", "radicals_formed": "CS(=O)(=O)[N]C(N)=S + [H]", "bond_dissociation_enthalpy_kj_per_mol": 392.3}
{"bond": "N-H", "radicals_formed": "CS(=O)(=O)NC([NH])=S + [H]", "bond_dissociation_enthalpy_kj_per_mol": 417.0}

CS(=O)NC(=S)NCO:

{"bond": "C-S", "radicals_formed": "[CH3] + O=[S]NC(=S)NCO", "bond_dissociation_enthalpy_kj_per_mol": 225.4}
{"bond": "N-S", "radicals_formed": "C[S]=O + [NH]C(=S)NCO", "bond_dissociation_enthalpy_kj_per_mol": 195.0}
{"bond": "C-N", "radicals_formed": "CS([NH])=O + OCN[C]=S", "bond_dissociation_enthalpy_kj_per_mol": 333.0}
{"bond": "C-N", "radicals_formed": "CS(=O)N[C]=S + [NH]CO", "bond_dissociation_enthalpy_kj_per_mol": 388.4}
{"bond": "C-N", "radicals_formed": "CS(=O)NC([NH])=S + [CH2]O", "bond_dissociation_enthalpy_kj_per_mol": 351.6}
{"bond": "C-O", "radicals_formed": "[CH2]NC(=S)NS(C)=O + [OH]", "bond_dissociation_enthalpy_kj_per_mol": 388.2}
{"bond": "C-H", "radicals_formed": "[CH2]S(=O)NC(=S)NCO + [H]", "bond_dissociation_enthalpy_kj_per_mol": 431.3}
{"bond": "N-H", "radicals_formed": "CS(=O)[N]C(=S)NCO + [H]", "bond_dissociation_enthalpy_kj_per_mol": 386.0}
{"bond": "N-H", "radicals_formed": "CS(=O)NC(=S)[N]CO + [H]", "bond_dissociation_enthalpy_kj_per_mol": 426.9}
{"bond": "C-H", "radicals_formed": "CS(=O)NC(=S)N[CH]O + [H]", "bond_dissociation_enthalpy_kj_per_mol": 381.4}
{"bond": "O-H", "radicals_formed": "CS(=O)NC(=S)NC[O] + [H]", "bond_dissociation_enthalpy_kj_per_mol": 454.0}

CS(=O)NC(N)=S:

{"bond": "C-S", "radicals_formed": "[CH3] + NC(=S)N[S]=O", "bond_dissociation_enthalpy_kj_per_mol": 223.6}
{"bond": "N-S", "radicals_formed": "C[S]=O + [NH]C(N)=S", "bond_dissociation_enthalpy_kj_per_mol": 194.1}
{"bond": "C-N", "radicals_formed": "CS([NH])=O + N[C]=S", "bond_dissociation_enthalpy_kj_per_mol": 328.1}
{"bond": "C-N", "radicals_formed": "CS(=O)N[C]=S + [NH2]", "bond_dissociation_enthalpy_kj_per_mol": 388.2}
{"bond": "C-H", "radicals_formed": "[CH2]S(=O)NC(N)=S + [H]", "bond_dissociation_enthalpy_kj_per_mol": 431.5}
{"bond": "N-H", "radicals_formed": "CS(=O)[N]C(N)=S + [H]", "bond_dissociation_enthalpy_kj_per_mol": 379.0}
{"bond": "N-H", "radicals_formed": "CS(=O)NC([NH])=S + [H]", "bond_dissociation_enthalpy_kj_per_mol": 406.5}

CSNC(=S)NC(=O)O:

{"bond": "C-S", "radicals_formed": "[CH3] + O=C(O)NC(=S)N[S]", "bond_dissociation_enthalpy_kj_per_mol": 268.4}
{"bond": "N-S", "radicals_formed": "C[S] + [NH]C(=S)NC(=O)O", "bond_dissociation_enthalpy_kj_per_mol": 250.6}
{"bond": "C-N", "radicals_formed": "CS[NH] + O=C(O)N[C]=S", "bond_dissociation_enthalpy_kj_per_mol": 322.0}
{"bond": "C-N", "radicals_formed": "CSN[C]=S + [NH]C(=O)O", "bond_dissociation_enthalpy_kj_per_mol": 412.5}
{"bond": "C-N", "radicals_formed": "CSNC([NH])=S + O=[C]O", "bond_dissociation_enthalpy_kj_per_mol": 376.4}
{"bond": "C-O", "radicals_formed": "CSNC(=S)N[C]=O + [OH]", "bond_dissociation_enthalpy_kj_per_mol": 463.8}
{"bond": "C-H", "radicals_formed": "[CH2]SNC(=S)NC(=O)O + [H]", "bond_dissociation_enthalpy_kj_per_mol": 401.7}
{"bond": "N-H", "radicals_formed": "CS[N]C(=S)NC(=O)O + [H]", "bond_dissociation_enthalpy_kj_per_mol": 383.8}
{"bond": "N-H", "radicals_formed": "CSNC(=S)[N]C(=O)O + [H]", "bond_dissociation_enthalpy_kj_per_mol": 394.3}
{"bond": "O-H", "radicals_formed": "CSNC(=S)NC([O])=O + [H]", "bond_dissociation_enthalpy_kj_per_mol": 408.5}

CSNC(=S)NC(C)C:

{"bond": "C-S", "radicals_formed": "[CH3] + CC(C)NC(=S)N[S]", "bond_dissociation_enthalpy_kj_per_mol": 254.3}
{"bond": "N-S", "radicals_formed": "C[S] + CC(C)NC([NH])=S", "bond_dissociation_enthalpy_kj_per_mol": 261.2}
{"bond": "C-N", "radicals_formed": "CS[NH] + CC(C)N[C]=S", "bond_dissociation_enthalpy_kj_per_mol": 305.8}
{"bond": "C-N", "radicals_formed": "CSN[C]=S + CC(C)[NH]", "bond_dissociation_enthalpy_kj_per_mol": 398.1}
{"bond": "C-N", "radicals_formed": "CSNC([NH])=S + C[CH]C", "bond_dissociation_enthalpy_kj_per_mol": 340.5}
{"bond": "C-C", "radicals_formed": "C[CH]NC(=S)NSC + [CH3]", "bond_dissociation_enthalpy_kj_per_mol": 351.2}
{"bond": "C-H", "radicals_formed": "[CH2]SNC(=S)NC(C)C + [H]", "bond_dissociation_enthalpy_kj_per_mol": 401.9}
{"bond": "N-H", "radicals_formed": "CS[N]C(=S)NC(C)C + [H]", "bond_dissociation_enthalpy_kj_per_mol": 371.9}
{"bond": "N-H", "radicals_formed": "CSNC(=S)[N]C(C)C + [H]", "bond_dissociation_enthalpy_kj_per_mol": 408.4}
{"bond": "C-H", "radicals_formed": "CSNC(=S)N[C](C)C + [H]", "bond_dissociation_enthalpy_kj_per_mol": 403.8}
{"bond": "C-H", "radicals_formed": "[CH2]C(C)NC(=S)NSC + [H]", "bond_dissociation_enthalpy_kj_per_mol": 427.2}